Interaction energies of CS and NC(N)=O, S···H, computed (gas phase, molecules kept rigid in the shapes that they have in contact, zero with the same shapes far apart, from a machine-learned potential, ±0.1 kcal/mol):

distance (Å)  interaction energy (kcal/mol)
2.11          -3.6
2.31          -6.0
2.51          -6.6
2.71          -6.2
2.91          -5.6
3.21          -4.4
3.51          -3.4
4.01          -2.1
4.51          -1.4
5.51          -0.6
6.51          -0.3
8.51          -0.1